Heats of reaction, calculated (isolated molecules, 298.15 K, machine-learned potential, ±0.7 kcal/mol)

{"reaction": "Nc1cccc(C=CCC=O)c1 + hydrogen peroxide (OO) = Nc1cccc(C=CCC(=O)O)c1 + water (O)", "type": "oxidation of the C(=O)-H group with hydrogen peroxide", "reaction_enthalpy_kcal_per_mol": -88.6, "delta_g_kcal_per_mol": -87.0}
{"reaction": "Nc1cccc(C=CCC=O)c1 + methanol (CO) = COC(O)CC=Cc1cccc(N)c1", "type": "addition of methanol to the carbonyl group", "reaction_enthalpy_kcal_per_mol": -13.8, "delta_g_kcal_per_mol": -0.3}
{"reaction": "Nc1cccc(C=CCC=O)c1 + hydrogen bromide (Br) = Nc1cccc(C(Br)CCC=O)c1", "type": "addition of hydrogen bromide to the C=C bond", "reaction_enthalpy_kcal_per_mol": -16.1, "delta_g_kcal_per_mol": -4.4}
{"reaction": "Nc1cccc(C=CCC=O)c1 + nitric acid (O[N+](=O)[O-]) = Nc1cc(C=CCC=O)ccc1[N+](=O)[O-] + water (O)", "type": "nitration of the aromatic ring with nitric acid", "reaction_enthalpy_kcal_per_mol": -32.6, "delta_g_kcal_per_mol": -31.0}
{"reaction": "Nc1cccc(C=CCC=O)c1 + nitric acid (O[N+](=O)[O-]) = Nc1ccc([N+](=O)[O-])c(C=CCC=O)c1 + water (O)", "type": "nitration of the aromatic ring with nitric acid", "reaction_enthalpy_kcal_per_mol": -29.4, "delta_g_kcal_per_mol": -27.6}
{"reaction": "Nc1cccc(C=CCC=O)c1 + hydrogen ([H][H]) = Nc1cccc(CCCC=O)c1", "type": "hydrogenation of the C=C bond", "reaction_enthalpy_kcal_per_mol": -27.7, "delta_g_kcal_per_mol": -18.2}
{"reaction": "Nc1cccc(C=CCC=O)c1 + methylamine (CN) = CN=CCC=Cc1cccc(N)c1 + water (O)", "type": "imine formation with methylamine", "reaction_enthalpy_kcal_per_mol": -5.0, "delta_g_kcal_per_mol": -3.5}
{"reaction": "Nc1cccc(C=CCC=O)c1 + water (O) = Nc1cccc(C=CCC(O)O)c1", "type": "hydration of the carbonyl group", "reaction_enthalpy_kcal_per_mol": -8.9, "delta_g_kcal_per_mol": 3.0}
{"reaction": "C=Cn1cnc(OC)n1 + hydrogen chloride (Cl) = COc1ncn(C(C)Cl)n1", "type": "addition of hydrogen chloride to the C=C bond", "reaction_enthalpy_kcal_per_mol": -13.8, "delta_g_kcal_per_mol": -3.3}
{"reaction": "C=Cn1cnc(OC)n1 + water (O) = COc1ncn(C(C)O)n1", "type": "addition of water to the C=C bond", "reaction_enthalpy_kcal_per_mol": -13.8, "delta_g_kcal_per_mol": -2.9}
{"reaction": "C=Cn1cnc(OC)n1 + water (O) = COc1ncn(CCO)n1", "type": "addition of water to the C=C bond", "reaction_enthalpy_kcal_per_mol": -9.1, "delta_g_kcal_per_mol": 2.1}
{"reaction": "C=Cn1cnc(OC)n1 + chlorine (ClCl) = C=Cn1cnc(OCCl)n1 + hydrogen chloride (Cl)", "type": "chlorination of a saturated carbon", "reaction_enthalpy_kcal_per_mol": -28.7, "delta_g_kcal_per_mol": -28.0}
{"reaction": "C=Cn1cnc(OC)n1 + 1,3-butadiene (C=CC=C) = COc1ncn(C2CC=CCC2)n1", "type": "Diels-Alder reaction with 1,3-butadiene", "reaction_enthalpy_kcal_per_mol": -39.8, "delta_g_kcal_per_mol": -25.3}
{"reaction": "C=Cn1cnc(OC)n1 + nitric acid (O[N+](=O)[O-]) = C=Cn1nc(OC)nc1[N+](=O)[O-] + water (O)", "type": "nitration of the aromatic ring with nitric acid", "reaction_enthalpy_kcal_per_mol": -19.2, "delta_g_kcal_per_mol": -17.9}
{"reaction": "C=Cn1cnc(OC)n1 + hydrogen chloride (Cl) = COc1ncn(CCCl)n1", "type": "addition of hydrogen chloride to the C=C bond", "reaction_enthalpy_kcal_per_mol": -12.6, "delta_g_kcal_per_mol": -2.1}
{"reaction": "C=Cn1cnc(OC)n1 + hydrogen bromide (Br) = COc1ncn(CCBr)n1", "type": "addition of hydrogen bromide to the C=C bond", "reaction_enthalpy_kcal_per_mol": -14.8, "delta_g_kcal_per_mol": -4.1}